Calculated positions (Å) and forces (kcal/mol/Å, ±0.2), a distorted molecule. Atoms in the order of the SMILES, hydrogens last

Cc1ccc([C@@H](NF)C(=O)O)cc1:

Energy above the relaxed shape: 190.0 kcal/mol

Positions:
C1 2.635 2.198 1.300
C2 1.637 1.427 0.596
C3 1.789 0.652 -0.624
C4 1.003 -0.115 -1.235
C5 -0.325 -0.480 -0.370
C6 -1.165 -1.351 -0.974
N7 -0.906 -2.677 -0.386
F8 -2.071 -3.531 -0.777
C9 -2.738 -0.856 -0.730
O10 -3.176 -1.069 0.427
O11 -3.265 -0.139 -1.622
C12 -0.243 0.061 0.886
C13 0.527 1.020 1.328
H14 3.630 1.582 1.909
H15 2.416 2.801 2.048
H16 3.101 2.663 0.501
H17 2.892 0.906 -1.263
H18 1.275 -0.690 -2.194
H19 -1.067 -1.533 -1.981
H20 -1.366 -2.619 0.738
H21 -3.701 0.457 -1.526
H22 -1.185 -0.267 1.543
H23 0.615 1.419 2.440

Forces:
C1 116.0 -93.0 -33.5
C2 -48.9 -79.7 11.5
C3 208.6 156.9 14.5
C4 -160.5 -129.9 -27.5
C5 197.5 110.9 -30.7
C6 -151.9 -85.2 3.8
N7 -76.5 -13.7 106.5
F8 18.7 8.4 -15.8
C9 51.0 -56.9 146.5
O10 12.2 16.3 -73.2
O11 333.1 -427.2 -156.3
C12 -181.7 -96.1 11.5
C13 104.4 92.0 81.6
H14 -66.6 22.2 -48.0
H15 -45.6 67.7 68.3
H16 38.9 40.6 -21.8
H17 -69.5 -15.9 45.4
H18 -17.9 25.5 37.5
H19 13.5 6.4 -55.2
H20 49.7 7.7 -85.3
H21 -347.3 450.4 98.7
H22 49.0 16.7 -25.2
H23 -26.2 -24.2 -53.4